**Calculated conformers (gas phase, atoms numbered as in the SMILES, hydrogens last, machine-learned potential, ±0.4 kJ/mol)**

COC(=O)N1CCO[C@@H](OC(C)=O)C1

conformer: shape | ΔE (kJ/mol)
1: C1-O2-C3-O4 3°; O2-C3-N5-C6 -166°; O8-C9-O10-C11 -161°; C9-O10-C11-C12 -179° | 0.00
2: C1-O2-C3-O4 0°; O2-C3-N5-C6 -3°; O8-C9-O10-C11 -87°; C9-O10-C11-C12 176° | 5.52
3: C1-O2-C3-O4 1°; O2-C3-N5-C6 -10°; O8-C9-O10-C11 -85°; C9-O10-C11-C12 176° | 5.62
4: C1-O2-C3-O4 1°; O2-C3-N5-C6 -171°; O8-C9-O10-C11 -83°; C9-O10-C11-C12 174° | 7.28
5: C1-O2-C3-O4 -1°; O2-C3-N5-C6 11°; O8-C9-O10-C11 -82°; C9-O10-C11-C12 175° | 7.43

c1cc(CCC[C@@H]2c3nn[nH]c3[C@@H]3CCCC[C@@H]23)c2n[nH]nc2c1

1: C2-C3-C4-C5 113°; C3-C4-C5-C6 -64°; C4-C5-C6-C7 146°; C5-C6-C7-C8 44°; C12 on C13 equatorial; C7 on C18 equatorial | 0.00
2: C2-C3-C4-C5 58°; C3-C4-C5-C6 68°; C4-C5-C6-C7 -73°; C5-C6-C7-C8 -62°; C12 on C13 equatorial; C7 on C18 equatorial | 2.87
3: C2-C3-C4-C5 115°; C3-C4-C5-C6 -59°; C4-C5-C6-C7 176°; C5-C6-C7-C8 -69°; C12 on C13 equatorial; C7 on C18 equatorial | 2.96
4: C2-C3-C4-C5 -121°; C3-C4-C5-C6 58°; C4-C5-C6-C7 -159°; C5-C6-C7-C8 59°; C12 on C13 equatorial; C7 on C18 equatorial | 3.38
5: C2-C3-C4-C5 -97°; C3-C4-C5-C6 -174°; C4-C5-C6-C7 -53°; C5-C6-C7-C8 -56°; C12 on C13 equatorial; C7 on C18 equatorial | 3.74

c1cc(CCC[C@@H]2c3nn[nH]c3[C@H]3CCCC[C@@H]23)c2n[nH]nc2c1

1: C2-C3-C4-C5 96°; C3-C4-C5-C6 64°; C4-C5-C6-C7 66°; C5-C6-C7-C8 -168° | 0.00
2: C2-C3-C4-C5 118°; C3-C4-C5-C6 -53°; C4-C5-C6-C7 -57°; C5-C6-C7-C8 -61° | 1.53
3: C2-C3-C4-C5 -112°; C3-C4-C5-C6 59°; C4-C5-C6-C7 176°; C5-C6-C7-C8 -70° | 2.08
4: C2-C3-C4-C5 122°; C3-C4-C5-C6 -59°; C4-C5-C6-C7 167°; C5-C6-C7-C8 52° | 2.08
5: C2-C3-C4-C5 101°; C3-C4-C5-C6 175°; C4-C5-C6-C7 176°; C5-C6-C7-C8 -72° | 3.83

c1cc(CCC[C@@H]2c3nn[nH]c3[C@H]3CCCC[C@H]23)c2n[nH]nc2c1

1: C2-C3-C4-C5 94°; C3-C4-C5-C6 63°; C4-C5-C6-C7 68°; C5-C6-C7-C8 -163°; C12 on C13 equatorial; C7 on C18 equatorial | 0.00
2: C2-C3-C4-C5 -80°; C3-C4-C5-C6 -61°; C4-C5-C6-C7 -68°; C5-C6-C7-C8 -68°; C12 on C13 equatorial; C7 on C18 equatorial | 2.28
3: C2-C3-C4-C5 -118°; C3-C4-C5-C6 51°; C4-C5-C6-C7 77°; C5-C6-C7-C8 -70°; C12 on C13 equatorial; C7 on C18 equatorial | 2.48
4: C2-C3-C4-C5 -39°; C3-C4-C5-C6 -65°; C4-C5-C6-C7 158°; C5-C6-C7-C8 -68°; C12 on C13 equatorial; C7 on C18 equatorial | 2.98
5: C2-C3-C4-C5 100°; C3-C4-C5-C6 178°; C4-C5-C6-C7 174°; C5-C6-C7-C8 -68°; C12 on C13 equatorial; C7 on C18 equatorial | 6.00

CC(=O)OCCc1ccccc1

1: C1-C2-O4-C5 179°; C2-O4-C5-C6 -82°; O4-C5-C6-C7 -178°; C5-C6-C7-C8 -84° | 0.00
2: C1-C2-O4-C5 -177°; C2-O4-C5-C6 75°; O4-C5-C6-C7 52°; C5-C6-C7-C8 77° | 1.57
3: C1-C2-O4-C5 -176°; C2-O4-C5-C6 77°; O4-C5-C6-C7 56°; C5-C6-C7-C8 83° | 1.66
4: C1-C2-O4-C5 -178°; C2-O4-C5-C6 175°; O4-C5-C6-C7 -65°; C5-C6-C7-C8 94° | 2.08
5: C1-C2-O4-C5 180°; C2-O4-C5-C6 180°; O4-C5-C6-C7 180°; C5-C6-C7-C8 -89° | 2.16

C=C/C=C(/C(=O)Cc1ccccc1)C1CCC1

1: C1-C2-C3-C4 179°; C3-C4-C5-O6 145°; C4-C5-C7-C8 -77°; C5-C7-C8-C9 -79°; C3-C4-C14-C15 141° | 0.00
2: C1-C2-C3-C4 178°; C3-C4-C5-O6 162°; C4-C5-C7-C8 85°; C5-C7-C8-C9 -131°; C3-C4-C14-C15 136° | 0.01
3: C1-C2-C3-C4 -179°; C3-C4-C5-O6 -143°; C4-C5-C7-C8 76°; C5-C7-C8-C9 82°; C3-C4-C14-C15 -38° | 0.20
4: C1-C2-C3-C4 -180°; C3-C4-C5-O6 -28°; C4-C5-C7-C8 -45°; C5-C7-C8-C9 137°; C3-C4-C14-C15 140° | 6.01
5: C1-C2-C3-C4 -179°; C3-C4-C5-O6 30°; C4-C5-C7-C8 49°; C5-C7-C8-C9 -132°; C3-C4-C14-C15 -37° | 6.34